**Conformers of Nc1ccc([C@@H](Br)CCC(=O)O)cc1, calculated (isolated molecules, atoms numbered as in the SMILES, hydrogens last, ±0.004 eV)**

conformer	shape	relative energy (eV)
1	H15-N1-C2-C3 -27°; C4-C5-C6-Br7 116°; C5-C6-C8-C9 177°; C6-C8-C9-C10 -65°; C8-C9-C10-O11 -4°	0.000
2	H15-N1-C2-C3 -26°; C4-C5-C6-Br7 115°; C5-C6-C8-C9 56°; C6-C8-C9-C10 67°; C8-C9-C10-O11 -1°	0.003
3	H15-N1-C2-C3 -156°; C4-C5-C6-Br7 111°; C5-C6-C8-C9 61°; C6-C8-C9-C10 -179°; C8-C9-C10-O11 6°	0.040
4	H15-N1-C2-C3 157°; C4-C5-C6-Br7 -80°; C5-C6-C8-C9 172°; C6-C8-C9-C10 179°; C8-C9-C10-O11 -9°	0.041
5	H15-N1-C2-C3 157°; C4-C5-C6-Br7 124°; C5-C6-C8-C9 62°; C6-C8-C9-C10 61°; C8-C9-C10-O11 -116°	0.053